Heats of reaction, calculated (isolated molecules, 298.15 K, from a machine-learned potential, ±0.7 kcal/mol):

| reaction | type | reaction enthalpy (kcal/mol) | Gibbs energy of reaction (kcal/mol) |
| --- | --- | --- | --- |
| CC(C)c1cnccn1 + chlorine, ClCl → CC(C)c1cncc(Cl)n1 + hydrogen chloride, Cl | chlorination of the aromatic ring | -30.5 | -29.9 |
| CC(C)c1cnccn1 + chlorine, ClCl → CC(CCl)c1cnccn1 + hydrogen chloride, Cl | chlorination of a saturated carbon | -28.9 | -28.4 |
| CC(C)c1cnccn1 + chlorine, ClCl → CC(C)c1cnc(Cl)cn1 + hydrogen chloride, Cl | chlorination of the aromatic ring | -30.0 | -29.5 |
| CC(C)c1cnccn1 + nitric acid, O[N+](=O)[O-] → CC(C)c1cnc([N+](=O)[O-])cn1 + water, O | nitration of the aromatic ring with nitric acid | -27.0 | -25.8 |
| CSc1cccc(NC(=O)CO)c1 + methane, C → ethanol, CCO + CSc1cccc(NC=O)c1 | exchange of groups with methane | 9.2 | 7.4 |
| CSc1cccc(NC(=O)CO)c1 → CSc1cccc(NC(=O)C=O)c1 + hydrogen, [H][H] | loss of hydrogen from the alcohol | 20.1 | 12.1 |
| CSc1cccc(NC(=O)CO)c1 + chlorine, ClCl → CSc1ccc(Cl)c(NC(=O)CO)c1 + hydrogen chloride, Cl | chlorination of the aromatic ring | -29.6 | -28.5 |
| CSc1cccc(NC(=O)CO)c1 + chlorine, ClCl → CSc1cccc(NC(=O)C(O)Cl)c1 + hydrogen chloride, Cl | chlorination of a saturated carbon | -31.2 | -29.6 |
| N#Cc1ccc(CO[SiH3])cc1 + methane, C → CO[SiH3] + Cc1ccc(C#N)cc1 | exchange of groups with methane | 4.0 | 1.2 |
| N#Cc1ccc(CO[SiH3])cc1 + chlorine, ClCl → N#Cc1ccc(CO[SiH3])cc1Cl + hydrogen chloride, Cl | chlorination of the aromatic ring | -26.8 | -25.9 |
| N#Cc1ccc(CO[SiH3])cc1 + chlorine, ClCl → N#Cc1ccc(CO[SiH3])c(Cl)c1 + hydrogen chloride, Cl | chlorination of the aromatic ring | -29.1 | -28.3 |
| N#Cc1ccc(CO[SiH3])cc1 + nitric acid, O[N+](=O)[O-] → N#Cc1ccc(CO[SiH3])c([N+](=O)[O-])c1 + water, O | nitration of the aromatic ring with nitric acid | -26.6 | -24.5 |
| O=C(Cc1cn[nH]c1)c1cnnc(C(=O)O)n1 + chlorine, ClCl → O=C(O)c1nncc(C(=O)C(Cl)c2cn[nH]c2)n1 + hydrogen chloride, Cl | chlorination of a saturated carbon | -24.4 | -23.7 |
| O=C(Cc1cn[nH]c1)c1cnnc(C(=O)O)n1 + water, O → O=C(O)c1nncc(C(O)(O)Cc2cn[nH]c2)n1 | hydration of the carbonyl group | -6.8 | 5.0 |
| O=C(Cc1cn[nH]c1)c1cnnc(C(=O)O)n1 + hydrogen cyanide, C#N → N#CC(O)(Cc1cn[nH]c1)c1cnnc(C(=O)O)n1 | addition of hydrogen cyanide to the carbonyl group | -10.3 | 1.3 |
| O=C(Cc1cn[nH]c1)c1cnnc(C(=O)O)n1 + methane, C → CCc1cn[nH]c1 + O=Cc1cnnc(C(=O)O)n1 | exchange of groups with methane | 13.0 | 9.6 |